Electron affinities of radicals (computed, isolated molecules, 298.15 K, machine-learned potential, ±0.02 eV)

radical: anion, electron affinity (eV)
- C[C](N)C(=O)NCC=O: C[C-](N)C(=O)NCC=O, 1.114
- CC(N)C(=O)[N]CC=O: CC(N)C(=O)[N-]CC=O, 3.263
- CC(N)C(=O)N[CH]C=O: CC(N)C(=O)N[CH-]C=O, 1.906
- [C]#CC(N)C(=O)OCC=C: [C-]#CC(N)C(=O)OCC=C, 3.333
- C#C[C](N)C(=O)OCC=C: C#C[C-](N)C(=O)OCC=C, 1.476
- C#CC([NH])C(=O)OCC=C: C#CC([NH-])C(=O)OCC=C, 1.589
- C=CC([O])OCC=CC(=C)C: C=CC([O-])OCC=CC(=C)C, 2.666